# Reaction thermochemistry, computed (gas phase, 298.15 K, machine-learned potential, ±0.03 eV)

reaction: type; heat of reaction (eV)
CC(=O)c1cccc(C(=O)NCC(F)(F)F)c1 + methane (C) = CC(=O)c1cccc(C)c1 + O=CNCC(F)(F)F: exchange of groups with methane; 0.375
CC(=O)c1cccc(C(=O)NCC(F)(F)F)c1 + nitric acid (O[N+](=O)[O-]) = CC(=O)c1cc(C(=O)NCC(F)(F)F)cc([N+](=O)[O-])c1 + water (O): nitration of the aromatic ring with nitric acid; -1.221
CC(=O)c1cccc(C(=O)NCC(F)(F)F)c1 + water (O) = CC(=O)c1cccc(C(=O)O)c1 + NCC(F)(F)F: hydrolysis of the C(=O)-N bond; 0.121
CC(=O)c1cccc(C(=O)NCC(F)(F)F)c1 + chlorine (ClCl) = O=C(CCl)c1cccc(C(=O)NCC(F)(F)F)c1 + hydrogen chloride (Cl): chlorination of a saturated carbon; -1.036
CC(=O)c1cccc(C(=O)NCC(F)(F)F)c1 + hydrogen cyanide (C#N) = CC(O)(C#N)c1cccc(C(=O)NCC(F)(F)F)c1: addition of hydrogen cyanide to the carbonyl group; -0.316
CC(=O)c1cccc(C(=O)NCC(F)(F)F)c1 + methane (C) = acetaldehyde (CC=O) + Cc1cccc(C(=O)NCC(F)(F)F)c1: exchange of groups with methane; 0.433
CC(=O)c1cccc(C(=O)NCC(F)(F)F)c1 + chlorine (ClCl) = CC(=O)c1cccc(C(=O)NCC(F)(F)F)c1Cl + hydrogen chloride (Cl): chlorination of the aromatic ring; -0.931
CC(=O)c1cccc(C(=O)NCC(F)(F)F)c1 + chlorine (ClCl) = CC(=O)c1cc(C(=O)NCC(F)(F)F)ccc1Cl + hydrogen chloride (Cl): chlorination of the aromatic ring; -1.080
CC(=O)NCS(=O)(=O)NCC(C)(C)C + chlorine (ClCl) = CC(C)(C)CNS(=O)(=O)CNC(=O)CCl + hydrogen chloride (Cl): chlorination of a saturated carbon; -1.130
CC(=O)NCS(=O)(=O)NCC(C)(C)C + methane (C) = isobutane (CC(C)C) + CCNS(=O)(=O)CNC(C)=O: exchange of groups with methane; 0.219
CC(=O)NCS(=O)(=O)NCC(C)(C)C + methane (C) = ethane (CC) + CC(=O)NCS(=O)(=O)NCC(C)C: exchange of groups with methane; 0.205
CC(=O)NCS(=O)(=O)NCC(C)(C)C + chlorine (ClCl) = CC(=O)NC(Cl)S(=O)(=O)NCC(C)(C)C + hydrogen chloride (Cl): chlorination of a saturated carbon; -1.126
CC(=O)NCS(=O)(=O)NCC(C)(C)C + water (O) = acetic acid (CC(=O)O) + CC(C)(C)CNS(=O)(=O)CN: hydrolysis of the C(=O)-N bond; 0.210
C=Cc1ccc2ccc(C)nc2c1 + hydrogen chloride (Cl) = Cc1ccc2ccc(CCCl)cc2n1: addition of hydrogen chloride to the C=C bond; -0.545
C=Cc1ccc2ccc(C)nc2c1 + chlorine (ClCl) = C=Cc1ccc2ccc(CCl)nc2c1 + hydrogen chloride (Cl): chlorination of a saturated carbon; -1.152
C=Cc1ccc2ccc(C)nc2c1 + hydrogen bromide (Br) = Cc1ccc2ccc(C(C)Br)cc2n1: addition of hydrogen bromide to the C=C bond; -0.710
C=Cc1ccc2ccc(C)nc2c1 + chlorine (ClCl) = C=Cc1ccc2c(Cl)cc(C)nc2c1 + hydrogen chloride (Cl): chlorination of the aromatic ring; -1.282
C=Cc1ccc2ccc(C)nc2c1 + nitric acid (O[N+](=O)[O-]) = C=Cc1ccc2ccc(C)nc2c1[N+](=O)[O-] + water (O): nitration of the aromatic ring with nitric acid; -1.052
C=Cc1ccc2ccc(C)nc2c1 + hydrogen ([H][H]) = CCc1ccc2ccc(C)nc2c1: hydrogenation of the C=C bond; -1.214
C=Cc1ccc2ccc(C)nc2c1 + water (O) = Cc1ccc2ccc(CCO)cc2n1: addition of water to the C=C bond; -0.316
C=Cc1ccc2ccc(C)nc2c1 + methane (C) = ethylene (C=C) + Cc1ccc2ccc(C)nc2c1: exchange of groups with methane; 0.306
N#CC1CN(Br)CCO1 + water (O) = NC(=O)C1CN(Br)CCO1: addition of water to the C≡N bond; -1.082
N#CC1CN(Br)CCO1 + methane (C) = hydrogen cyanide (C#N) + CC1CN(Br)CCO1: exchange of groups with methane; 0.033
N#CC1CN(Br)CCO1 + chlorine (ClCl) = N#CC1CN(Br)CC(Cl)O1 + hydrogen chloride (Cl): chlorination of a saturated carbon; -1.354
N#CC1CN(Br)CCO1 + chlorine (ClCl) = N#CC1CN(Br)C(Cl)CO1 + hydrogen chloride (Cl): chlorination of a saturated carbon; -1.385